## Deprotonation enthalpies, computed (isolated molecules, 298.15 K, ±0.5 kcal/mol)

### CCC(O)CC(F)(F)F

ion formed: atom | deprotonation enthalpy (kcal/mol)
- CCC([O-])CC(F)(F)F: O | 365.8

### CCC(O)CC=O

- CCC(O)[CH-]C=O: C | 354.6
- CCC([O-])CC=O: O | 365.6